## Proton affinities, calculated (isolated molecules, 298.15 K, ±0.5 kcal/mol)

### CSc1cccc(C=CCNC(C)=O)c1

| ion formed | atom | proton affinity (kcal/mol) |
| --- | --- | --- |
| CSc1cccc(C=CCNC(C)=[OH+])c1 | O | 221.8 |
| C[SH+]c1cccc(C=CCNC(C)=O)c1 | S | 203.8 |

### O=[N+]([O-])c1cccnc1Cl

| ion formed | atom | proton affinity (kcal/mol) |
| --- | --- | --- |
| O=[N+]([O-])c1ccc[nH+]c1Cl | N | 204.1 |

### CC(CS)CCl

| ion formed | atom | proton affinity (kcal/mol) |
| --- | --- | --- |
| CC(C[SH2+])CCl | S | 191.5 |

### O=CC=CC=Cc1ccc(Cl)cc1

| ion formed | atom | proton affinity (kcal/mol) |
| --- | --- | --- |
| [OH+]=CC=CC=Cc1ccc(Cl)cc1 | O | 212.3 |